Electron affinities of radicals (computed, gas phase, 298.15 K, machine-learned potential, ±2 kJ/mol)

| radical | anion | electron affinity (kJ/mol) |
| --- | --- | --- |
| C=CC[C]1CCC([SiH3])C1=O | C=CC[C-]1CCC([SiH3])C1=O | 184.6 |
| C=CCC1CC[C]([SiH3])C1=O | C=CCC1CC[C-]([SiH3])C1=O | 223.1 |